# Geometry (calculated, isolated molecules, Å, at the energy minimum)

20
C10H5ClF3N
C 0.526 -0.661 -2.333
C -1.242 0.910 -2.604
C -0.303 0.018 -3.179
N -1.382 1.142 -1.336
H 1.977 -1.825 -0.343
C -0.555 0.466 -0.484
F -0.955 1.172 3.566
C -0.697 0.707 0.902
C 0.110 0.046 1.788
C 1.235 -1.121 0.008
Cl -2.294 1.759 -3.687
H -0.264 -0.104 -4.249
F -0.310 -0.854 3.914
C 0.419 -0.453 -0.936
C 1.085 -0.878 1.346
H -1.445 1.414 1.228
H 1.705 -1.386 2.070
H 1.261 -1.356 -2.717
F 1.141 0.726 3.782
C -0.012 0.280 3.265
SMILES: FC(F)(F)c1ccc2ccc(Cl)nc2c1

29
C9H15NO2SSi
O -1.847 1.415 0.856
N -0.232 -3.270 -1.984
H -1.836 -1.010 0.730
C -0.041 -1.449 -0.388
S -0.752 2.336 0.707
H -2.080 4.197 0.343
C 0.479 1.566 -0.282
C -2.115 -2.645 -0.631
H -0.128 -0.134 2.572
H 3.176 -1.326 0.079
H -3.148 -2.821 -0.365
H 3.432 0.403 0.311
C 0.909 -0.199 2.244
H 1.326 -1.141 2.604
H -1.779 3.314 -1.179
C 2.795 -0.336 -0.177
H -2.053 -4.211 -2.106
H 0.065 1.425 -1.283
C -1.332 3.694 -0.265
Si 1.033 -0.135 0.393
O -0.119 2.874 1.877
H 1.493 -2.211 -1.701
H 1.452 0.626 2.707
H 1.325 2.253 -0.333
C -1.377 -1.645 -0.017
H -0.502 4.363 -0.474
C 0.463 -2.303 -1.375
C -1.502 -3.425 -1.605
H 2.897 -0.206 -1.255
SMILES: C[Si](C)(CS(C)(=O)=O)c1cccnc1

25
C9H12BrNOS
H -1.563 -0.433 -2.149
H -2.349 -2.877 -1.895
H -0.010 0.176 -1.579
H -1.942 -2.917 -0.144
H 3.925 1.168 0.238
H -2.260 -0.824 0.265
H -1.295 -4.156 -1.241
C -1.472 -0.120 -0.004
Br -1.474 0.451 2.766
H 2.161 -0.511 0.740
C -1.589 -3.113 -1.153
H -1.953 0.852 -0.128
C 0.361 2.342 0.786
C 0.616 0.976 0.894
C 2.903 1.484 0.397
C 1.921 0.542 0.692
H 1.237 4.263 0.402
O 0.789 -2.363 -0.311
C 1.411 3.198 0.486
C -0.473 -0.024 1.146
H -0.042 -0.995 1.362
S -0.109 -2.151 -1.478
C -0.834 -0.497 -1.338
N 2.671 2.793 0.290
H -0.631 2.738 0.957
SMILES: C[S@](=O)CC[C@H](Br)c1ccncc1